Bond strengths, computed (isolated molecules, 298.15 K, some bonds left out, from a machine-learned potential, ±0.5 kcal/mol)

**CC(=O)NC(Cl)CCC(C)(C)C**

bond: radicals formed, bond dissociation enthalpy (kcal/mol)
- C-Cl: CC(=O)N[CH]CCC(C)(C)C + [Cl] (chlorine atom), 80.3
- C-C: CC(=O)N[CH]Cl + [CH2]CC(C)(C)C, 86.0
- C-C: [CH2]CC(Cl)NC(C)=O + C[C](C)C (tert-butyl radical), 86.7
- C-C: C[C](C)CCC(Cl)NC(C)=O + [CH3] (methyl radical), 86.8
- C-C: [CH3] (methyl radical) + CC(C)(C)CCC(Cl)N[C]=O, 89.3
- C-C: [CH2]C(Cl)NC(C)=O + [CH2]C(C)(C)C, 89.8
- C-N: CC([NH])=O + CC(C)(C)CC[CH]Cl, 95.0
- C-N: C[C]=O (acetyl radical) + CC(C)(C)CCC([NH])Cl, 96.0
- C-H: CC(=O)NC(Cl)[CH]CC(C)(C)C + [H] (hydrogen atom), 98.0
- C-H: [CH2]C(=O)NC(Cl)CCC(C)(C)C + [H] (hydrogen atom), 98.3
- C-H: CC(=O)NC(Cl)C[CH]C(C)(C)C + [H] (hydrogen atom), 99.6
- C-H: [CH2]C(C)(C)CCC(Cl)NC(C)=O + [H] (hydrogen atom), 101.9
- N-H: CC(=O)[N]C(Cl)CCC(C)(C)C + [H] (hydrogen atom), 108.2

**CC(=O)NC(Cl)CCC(F)F**

- C-Cl: CC(=O)N[CH]CCC(F)F + [Cl] (chlorine atom), 78.7
- C-C: CC(=O)N[CH]Cl + [CH2]CC(F)F, 86.0
- C-C: [CH3] (methyl radical) + O=[C]NC(Cl)CCC(F)F, 90.0
- C-C: [CH2]C(Cl)NC(C)=O + [CH2]C(F)F, 92.1
- C-N: CC([NH])=O + FC(F)CC[CH]Cl, 94.4
- C-H: CC(=O)N[C](Cl)CCC(F)F + [H] (hydrogen atom), 95.9
- C-N: C[C]=O (acetyl radical) + [NH]C(Cl)CCC(F)F, 95.9
- C-C: [CH2]CC(Cl)NC(C)=O + F[CH]F, 96.1
- C-H: [CH2]C(=O)NC(Cl)CCC(F)F + [H] (hydrogen atom), 98.1
- C-H: CC(=O)NC(Cl)[CH]CC(F)F + [H] (hydrogen atom), 98.9
- C-H: CC(=O)NC(Cl)CC[C](F)F + [H] (hydrogen atom), 101.6
- C-H: CC(=O)NC(Cl)C[CH]C(F)F + [H] (hydrogen atom), 101.9
- N-H: CC(=O)[N]C(Cl)CCC(F)F + [H] (hydrogen atom), 108.7
- C-F: CC(=O)NC(Cl)CC[CH]F + [F] (fluorine atom), 121.5

**CC(=O)NCCC(Cl)P(C)C**

- C-P: CC(=O)NCC[CH]Cl + C[P]C, 70.8
- C-P: C[P]C(Cl)CCNC(C)=O + [CH3] (methyl radical), 75.3
- C-Cl: CC(=O)NCC[CH]P(C)C + [Cl] (chlorine atom), 80.7
- C-C: [CH2]NC(C)=O + [CH2]C(Cl)P(C)C, 84.4
- C-C: [CH2]CNC(C)=O + CP(C)[CH]Cl, 86.6
- C-C: [CH3] (methyl radical) + CP(C)C(Cl)CCN[C]=O, 88.6
- C-H: CC(=O)NCC[C](Cl)P(C)C + [H] (hydrogen atom), 91.1
- C-H: CC(=O)N[CH]CC(Cl)P(C)C + [H] (hydrogen atom), 93.6
- C-N: C[C]=O (acetyl radical) + CP(C)C(Cl)CC[NH], 96.4
- C-N: CC([NH])=O + [CH2]CC(Cl)P(C)C, 97.1
- C-H: CC(=O)NC[CH]C(Cl)P(C)C + [H] (hydrogen atom), 97.9
- C-H: [CH2]C(=O)NCCC(Cl)P(C)C + [H] (hydrogen atom), 98.4
- C-H: [CH2]P(C)C(Cl)CCNC(C)=O + [H] (hydrogen atom), 98.5
- N-H: CC(=O)[N]CCC(Cl)P(C)C + [H] (hydrogen atom), 108.5

**CC(=O)NCCC(Cl)S(C)=O**

- C-S: CC(=O)NCC[CH]Cl + C[S]=O, 51.7
- C-S: CC(=O)NCCC(Cl)[S]=O + [CH3] (methyl radical), 55.9
- C-Cl: CC(=O)NCC[CH]S(C)=O + [Cl] (chlorine atom), 80.6
- C-C: [CH2]NC(C)=O + [CH2]C(Cl)S(C)=O, 85.2
- C-C: [CH3] (methyl radical) + CS(=O)C(Cl)CCN[C]=O, 88.7
- C-C: [CH2]CNC(C)=O + CS(=O)[CH]Cl, 92.0
- C-H: CC(=O)NCC[C](Cl)S(C)=O + [H] (hydrogen atom), 93.9
- C-H: CC(=O)N[CH]CC(Cl)S(C)=O + [H] (hydrogen atom), 95.0
- C-H: CC(=O)NC[CH]C(Cl)S(C)=O + [H] (hydrogen atom), 96.6
- C-N: CC([NH])=O + [CH2]CC(Cl)S(C)=O, 98.1
- C-H: [CH2]C(=O)NCCC(Cl)S(C)=O + [H] (hydrogen atom), 98.4
- C-N: C[C]=O (acetyl radical) + CS(=O)C(Cl)CC[NH], 99.3
- C-H: [CH2]S(=O)C(Cl)CCNC(C)=O + [H] (hydrogen atom), 101.9
- N-H: CC(=O)[N]CCC(Cl)S(C)=O + [H] (hydrogen atom), 109.7

**CC(=O)NCCC(Cl)c1ccc([N+](=O)[O-])cc1**

- C-Cl: CC(=O)NCC[CH]c1ccc([N+](=O)[O-])cc1 + [Cl] (chlorine atom), 70.7
- C-C: [CH2]CNC(C)=O + O=[N+]([O-])c1ccc([CH]Cl)cc1, 78.5
- C-C: [CH2]NC(C)=O + [CH2]C(Cl)c1ccc([N+](=O)[O-])cc1, 85.3
- C-C: [CH3] (methyl radical) + O=[C]NCCC(Cl)c1ccc([N+](=O)[O-])cc1, 89.2
- C-H: CC(=O)N[CH]CC(Cl)c1ccc([N+](=O)[O-])cc1 + [H] (hydrogen atom), 94.4
- C-N: C[C]=O (acetyl radical) + [NH]CCC(Cl)c1ccc([N+](=O)[O-])cc1, 96.5
- C-N: CC([NH])=O + [CH2]CC(Cl)c1ccc([N+](=O)[O-])cc1, 97.4
- C-H: [CH2]C(=O)NCCC(Cl)c1ccc([N+](=O)[O-])cc1 + [H] (hydrogen atom), 98.8
- C-H: CC(=O)NC[CH]C(Cl)c1ccc([N+](=O)[O-])cc1 + [H] (hydrogen atom), 99.5
- C-C: CC(=O)NCC[CH]Cl + O=[N+]([O-])c1cc[c]cc1, 101.2
- N-H: CC(=O)[N]CCC(Cl)c1ccc([N+](=O)[O-])cc1 + [H] (hydrogen atom), 107.7
- C-H: CC(=O)NCCC(Cl)c1[c]cc([N+](=O)[O-])cc1 + [H] (hydrogen atom), 114.3
- C-H: CC(=O)NCCC(Cl)c1c[c]c([N+](=O)[O-])cc1 + [H] (hydrogen atom), 115.4

**CC(=O)OC(Cl)CCF**

- C-Cl: CC(=O)O[CH]CCF + [Cl] (chlorine atom), 83.7
- C-O: CC([O])=O + FCC[CH]Cl, 87.4
- C-C: CC(=O)O[CH]Cl + [CH2]CF, 91.7
- C-C: [CH2]C(Cl)OC(C)=O + [CH2]F, 92.4
- C-C: [CH3] (methyl radical) + O=[C]OC(Cl)CCF, 95.0
- C-O: C[C]=O (acetyl radical) + [O]C(Cl)CCF, 97.0
- C-H: [CH2]C(=O)OC(Cl)CCF + [H] (hydrogen atom), 98.5
- C-H: CC(=O)OC(Cl)C[CH]F + [H] (hydrogen atom), 100.0
- C-H: CC(=O)O[C](Cl)CCF + [H] (hydrogen atom), 100.2
- C-H: CC(=O)OC(Cl)[CH]CF + [H] (hydrogen atom), 101.1
- C-F: [CH2]CC(Cl)OC(C)=O + [F] (fluorine atom), 112.8

**CC(=O)OC(Cl)CCc1ccco1**

- C-C: [CH2]C(Cl)OC(C)=O + [CH2]c1ccco1, 76.1
- C-Cl: CC(=O)O[CH]CCc1ccco1 + [Cl] (chlorine atom), 84.5
- C-H: CC(=O)OC(Cl)C[CH]c1ccco1 + [H] (hydrogen atom), 85.9
- C-O: CC([O])=O + Cl[CH]CCc1ccco1, 87.8
- C-C: CC(=O)O[CH]Cl + [CH2]Cc1ccco1, 92.8
- C-C: [CH3] (methyl radical) + O=[C]OC(Cl)CCc1ccco1, 94.6
- C-O: C[C]=O (acetyl radical) + [O]C(Cl)CCc1ccco1, 96.3
- C-H: [CH2]C(=O)OC(Cl)CCc1ccco1 + [H] (hydrogen atom), 98.9
- C-H: CC(=O)O[C](Cl)CCc1ccco1 + [H] (hydrogen atom), 100.0
- C-H: CC(=O)OC(Cl)[CH]Cc1ccco1 + [H] (hydrogen atom), 100.0
- C-C: [CH2]CC(Cl)OC(C)=O + [c]1ccco1, 113.1
- C-H: CC(=O)OC(Cl)CCc1cc[c]o1 + [H] (hydrogen atom), 119.8
- C-H: CC(=O)OC(Cl)CCc1c[c]co1 + [H] (hydrogen atom), 119.9
- C-H: CC(=O)OC(Cl)CCc1[c]cco1 + [H] (hydrogen atom), 120.1

**CC(=O)OCCC(Cl)C(F)(F)F**

- C-Cl: CC(=O)OCC[CH]C(F)(F)F + [Cl] (chlorine atom), 82.7
- C-O: CC([O])=O + [CH2]CC(Cl)C(F)(F)F, 89.5
- C-C: [CH2]OC(C)=O + [CH2]C(Cl)C(F)(F)F, 90.4
- C-C: [CH2]COC(C)=O + FC(F)(F)[CH]Cl, 91.2
- C-C: CC(=O)OCC[CH]Cl + F[C](F)F, 94.8
- C-C: [CH3] (methyl radical) + O=[C]OCCC(Cl)C(F)(F)F, 95.1
- C-H: CC(=O)OCC[C](Cl)C(F)(F)F + [H] (hydrogen atom), 98.1
- C-H: [CH2]C(=O)OCCC(Cl)C(F)(F)F + [H] (hydrogen atom), 98.5
- C-O: C[C]=O (acetyl radical) + [O]CCC(Cl)C(F)(F)F, 99.9
- C-H: CC(=O)O[CH]CC(Cl)C(F)(F)F + [H] (hydrogen atom), 100.0
- C-H: CC(=O)OC[CH]C(Cl)C(F)(F)F + [H] (hydrogen atom), 100.1
- C-F: CC(=O)OCCC(Cl)[C](F)F + [F] (fluorine atom), 125.8